# Calculated reaction enthalpies from bond strengths (gas phase, 298.15 K, bond dissociation enthalpies in kJ/mol, ±1.9 kJ/mol)

CO[SiH2]S + Br → S[SiH2]OCBr + [H][H]
Broken: C-H in CO[SiH2]S 408, Br-H in Br 365
Formed: C-Br in S[SiH2]OCBr 290, H-H in [H][H] 435
ΔH = 773 - 725 = 48 kJ/mol

CO[SiH2]c1ccc(F)cc1 + N → CON + Fc1ccc([SiH3])cc1
Broken: O-Si in CO[SiH2]c1ccc(F)cc1 474, N-H in N 449
Formed: O-N in CON 231, Si-H in Fc1ccc([SiH3])cc1 378
ΔH = 923 - 609 = 314 kJ/mol